Calculated vibrations (isolated molecules, harmonic):

CC(=O)[C@@H]1CC[C@H](N(C)c2nncc(P(C)C)n2)[C@@H](C)S1, C14H23N4OPS

Vibrational wavenumbers, cm⁻¹: 27, 31, 47, 50, 61, 76, 82, 88, 94, 121, 151, 164, 175, 193, 195, 217, 227, 229, 241, 249, 278, 289, 306, 319, 327, 344, 370, 386, 418, 433, 461, 475, 485, 525, 570, 619, 643, 663, 684, 697, 732, 732, 751, 803, 814, 830, 844, 869, 879, 888, 922, 923, 930, 969, 970, 1004, 1015, 1025, 1046, 1051, 1079, 1098, 1102, 1129, 1136, 1149, 1160, 1177, 1200, 1220, 1220, 1245, 1266, 1273, 1289, 1303, 1315, 1332, 1333, 1353, 1380, 1387, 1392, 1402, 1410, 1428, 1453, 1466, 1467, 1475, 1476, 1479, 1483, 1488, 1491, 1500, 1501, 1505, 1507, 1527, 1550, 1574, 1756, 3024, 3032, 3035, 3035, 3037, 3040, 3042, 3044, 3072, 3088, 3099, 3108, 3113, 3114, 3122, 3123, 3124, 3130, 3136, 3141, 3162, 3169, 3221
Zero-point energy: 955.2 kJ/mol
Entropy at 298.15 K (vibrations below 60 cm^-1 counted as 60): 672.6 J/(mol K)
Rotational constants (GHz): 0.345, 0.212, 0.161

O=S(=O)(c1cncnc1)[C@@H]1C[C@@]2(O)O[C@@H](S)C[C@@H]12, C10H12N2O4S2

Vibrational wavenumbers, cm⁻¹: 23, 32, 40, 47, 66, 141, 163, 176, 196, 214, 245, 255, 294, 302, 309, 335, 352, 400, 412, 422, 446, 496, 560, 596, 633, 638, 650, 687, 732, 746, 757, 781, 860, 878, 888, 913, 940, 970, 1001, 1004, 1018, 1029, 1034, 1053, 1067, 1097, 1105, 1107, 1146, 1156, 1170, 1190, 1201, 1206, 1214, 1228, 1241, 1281, 1288, 1305, 1325, 1338, 1360, 1366, 1382, 1408, 1433, 1460, 1473, 1495, 1600, 1612, 2706, 3075, 3082, 3107, 3110, 3128, 3134, 3160, 3188, 3193, 3200, 3819
Zero-point energy: 585.5 kJ/mol
Entropy at 298.15 K (vibrations below 60 cm^-1 counted as 60): 546.3 J/(mol K)
Rotational constants (GHz): 0.601, 0.228, 0.209

O=S(=O)(c1cncnc1)[C@@H]1C[C@]2(O)O[C@@H](S)C[C@@H]12, C10H12N2O4S2

Vibrational wavenumbers, cm⁻¹: 22, 34, 46, 70, 114, 120, 173, 188, 228, 250, 255, 274, 307, 320, 338, 377, 400, 402, 432, 435, 481, 528, 551, 585, 621, 630, 633, 670, 733, 743, 776, 809, 826, 849, 899, 911, 926, 942, 948, 985, 1005, 1020, 1030, 1053, 1065, 1096, 1106, 1119, 1142, 1160, 1171, 1190, 1205, 1214, 1218, 1226, 1240, 1267, 1274, 1298, 1302, 1332, 1365, 1383, 1419, 1433, 1450, 1460, 1487, 1499, 1601, 1612, 2704, 3054, 3078, 3105, 3123, 3138, 3144, 3187, 3190, 3191, 3200, 3753
Zero-point energy: 587.0 kJ/mol
Entropy at 298.15 K (vibrations below 60 cm^-1 counted as 60): 534.8 J/(mol K)
Rotational constants (GHz): 0.604, 0.225, 0.187

C[C@@H]1CC[C@@H](CCO)C1=O, C8H14O2

Vibrational wavenumbers, cm⁻¹: 44, 58, 163, 174, 195, 209, 261, 286, 327, 382, 469, 479, 558, 573, 632, 703, 710, 846, 883, 891, 915, 955, 987, 1004, 1020, 1032, 1092, 1121, 1138, 1164, 1186, 1193, 1220, 1235, 1263, 1296, 1311, 1320, 1339, 1356, 1374, 1385, 1404, 1414, 1471, 1482, 1498, 1504, 1506, 1510, 1517, 1779, 2980, 2989, 3000, 3025, 3034, 3040, 3043, 3076, 3089, 3108, 3112, 3118, 3135, 3702
Zero-point energy: 558.0 kJ/mol
Entropy at 298.15 K (vibrations below 60 cm^-1 counted as 60): 415.6 J/(mol K)
Rotational constants (GHz): 2.317, 0.912, 0.688

C[C@@H]1CC[C@H](CCO)C1=O, C8H14O2

Vibrational wavenumbers, cm⁻¹: 51, 92, 141, 188, 201, 209, 256, 292, 311, 382, 477, 535, 557, 579, 634, 647, 761, 821, 867, 884, 915, 953, 962, 1011, 1032, 1045, 1079, 1097, 1114, 1159, 1188, 1199, 1213, 1230, 1260, 1297, 1308, 1326, 1339, 1352, 1366, 1378, 1414, 1417, 1437, 1486, 1499, 1504, 1505, 1511, 1515, 1774, 3003, 3024, 3033, 3039, 3041, 3048, 3075, 3091, 3100, 3103, 3111, 3115, 3132, 3757
Zero-point energy: 558.9 kJ/mol
Entropy at 298.15 K (vibrations below 60 cm^-1 counted as 60): 411.6 J/(mol K)
Rotational constants (GHz): 2.080, 1.013, 0.813